**Calculated conformers (isolated molecules, atoms numbered as in the SMILES, hydrogens last, machine-learned potential, ±0.4 kJ/mol)**

**NC[SiH2]OC[SiH3]**

conformer: shape | relative energy (kJ/mol)
1: H7-N1-C2-Si3 -59°; N1-C2-Si3-O4 56°; C2-Si3-O4-C5 -174°; Si3-O4-C5-Si6 -177° | 0.0
2: H7-N1-C2-Si3 -67°; N1-C2-Si3-O4 -71°; C2-Si3-O4-C5 63°; Si3-O4-C5-Si6 -111° | 0.5
3: H7-N1-C2-Si3 -64°; N1-C2-Si3-O4 -68°; C2-Si3-O4-C5 70°; Si3-O4-C5-Si6 -175° | 0.8
4: H7-N1-C2-Si3 178°; N1-C2-Si3-O4 -54°; C2-Si3-O4-C5 174°; Si3-O4-C5-Si6 114° | 2.6
5: H7-N1-C2-Si3 178°; N1-C2-Si3-O4 -55°; C2-Si3-O4-C5 174°; Si3-O4-C5-Si6 -108° | 2.6

**NC[SiH2]OCc1ccc(C(F)(F)F)cc1**

1: H16-N1-C2-Si3 -75°; N1-C2-Si3-O4 57°; C2-Si3-O4-C5 -73°; Si3-O4-C5-C6 106°; O4-C5-C6-C7 -160° | 0.0
2: H16-N1-C2-Si3 -65°; N1-C2-Si3-O4 56°; C2-Si3-O4-C5 67°; Si3-O4-C5-C6 -86°; O4-C5-C6-C7 122° | 0.3
3: H16-N1-C2-Si3 178°; N1-C2-Si3-O4 -78°; C2-Si3-O4-C5 48°; Si3-O4-C5-C6 -96°; O4-C5-C6-C7 126° | 0.4
4: H16-N1-C2-Si3 65°; N1-C2-Si3-O4 68°; C2-Si3-O4-C5 -67°; Si3-O4-C5-C6 -168°; O4-C5-C6-C7 7° | 1.1
5: H16-N1-C2-Si3 -54°; N1-C2-Si3-O4 -48°; C2-Si3-O4-C5 -35°; Si3-O4-C5-C6 -64°; O4-C5-C6-C7 -51° | 3.0

**NC[SiH2]OCc1ccc(Cl)cc1**

1: H13-N1-C2-Si3 -66°; N1-C2-Si3-O4 57°; C2-Si3-O4-C5 63°; Si3-O4-C5-C6 -88°; O4-C5-C6-C7 124° | 0.0
2: H13-N1-C2-Si3 -170°; N1-C2-Si3-O4 -63°; C2-Si3-O4-C5 74°; Si3-O4-C5-C6 -98°; O4-C5-C6-C7 150° | 0.5
3: H13-N1-C2-Si3 -72°; N1-C2-Si3-O4 65°; C2-Si3-O4-C5 -78°; Si3-O4-C5-C6 95°; O4-C5-C6-C7 -145° | 0.5
4: H13-N1-C2-Si3 180°; N1-C2-Si3-O4 78°; C2-Si3-O4-C5 -50°; Si3-O4-C5-C6 99°; O4-C5-C6-C7 59° | 1.4
5: H13-N1-C2-Si3 -58°; N1-C2-Si3-O4 -50°; C2-Si3-O4-C5 -27°; Si3-O4-C5-C6 -59°; O4-C5-C6-C7 -46° | 3.1

**N[SiH2]OCBr**

1: H6-N1-Si2-O3 67°; N1-Si2-O3-C4 -90°; Si2-O3-C4-Br5 70° | 0.0
2: H6-N1-Si2-O3 -65°; N1-Si2-O3-C4 152°; Si2-O3-C4-Br5 71° | 4.2
3: H6-N1-Si2-O3 -56°; N1-Si2-O3-C4 -39°; Si2-O3-C4-Br5 93° | 5.0
4: H6-N1-Si2-O3 75°; N1-Si2-O3-C4 179°; Si2-O3-C4-Br5 -178° | 15.8

**N[SiH2]OCCCO**

1: H8-N1-Si2-O3 -85°; N1-Si2-O3-C4 -63°; Si2-O3-C4-C5 125°; O3-C4-C5-C6 -60°; C4-C5-C6-O7 -57° | 0.0
2: H8-N1-Si2-O3 -71°; N1-Si2-O3-C4 -65°; Si2-O3-C4-C5 -171°; O3-C4-C5-C6 -59°; C4-C5-C6-O7 73°; hydrogen bond O7-H···O3 2.00 Å | 6.0
3: H8-N1-Si2-O3 78°; N1-Si2-O3-C4 -179°; Si2-O3-C4-C5 -175°; O3-C4-C5-C6 -58°; C4-C5-C6-O7 73°; hydrogen bond O7-H···O3 1.99 Å | 8.2
4: H8-N1-Si2-O3 -78°; N1-Si2-O3-C4 -172°; Si2-O3-C4-C5 177°; O3-C4-C5-C6 -63°; C4-C5-C6-O7 -62° | 16.2

**N[SiH2]OCc1ccccc1**

1: H11-N1-Si2-O3 75°; N1-Si2-O3-C4 79°; Si2-O3-C4-C5 -61°; O3-C4-C5-C6 106° | 0.0
2: H11-N1-Si2-O3 76°; N1-Si2-O3-C4 178°; Si2-O3-C4-C5 -178°; O3-C4-C5-C6 179° | 5.2
3: H11-N1-Si2-O3 -62°; N1-Si2-O3-C4 156°; Si2-O3-C4-C5 69°; O3-C4-C5-C6 -133° | 5.3
4: H11-N1-Si2-O3 -81°; N1-Si2-O3-C4 -176°; Si2-O3-C4-C5 -88°; O3-C4-C5-C6 132° | 6.5
5: H11-N1-Si2-O3 -74°; N1-Si2-O3-C4 -180°; Si2-O3-C4-C5 180°; O3-C4-C5-C6 89° | 8.0